Heats of reaction (calculated, isolated molecules, 298.15 K, ±0.04 eV)

reaction: type; ΔH (eV); ΔG (eV)
- COc1ccc(C(O)C(=O)C[Si](C)(C)C)cc1 + NO (hydroxylamine) = COc1ccc(C(O)C(C[Si](C)(C)C)=NO)cc1 + O (water): oxime formation; -0.344; -0.289
- COc1ccc(C(O)C(C)=O)cc1 + ClCl (chlorine) = COc1ccc(C(O)(Cl)C(C)=O)cc1 + Cl (hydrogen chloride): chlorination of a saturated carbon; -1.399; -1.345
- COc1ccc(CC(=O)C(O)CC#N)cc1 + NO (hydroxylamine) = COc1ccc(CC(=NO)C(O)CC#N)cc1 + O (water): oxime formation; -0.440; -0.360
- CP(C)CC(=O)C(O)CCl + ClCl (chlorine) = CP(C)C(Cl)C(=O)C(O)CCl + Cl (hydrogen chloride): chlorination of a saturated carbon; -1.122; -1.083